## Effects of one substituent, calculated (isolated molecules, 298.15 K, ±3 kJ/mol)

### Loss of hydrogen from the alcohol

substituent: molecule; product; reaction enthalpy (kJ/mol)
phenyl: O=C(Cc1ccccc1)C(O)S; O=C(S)C(=O)Cc1ccccc1 + [H][H]; 57
chloromethyl: O=C(CCCl)C(O)S; O=C(S)C(=O)CCCl + [H][H]; 56
H: CC(=O)C(O)S; CC(=O)C(=O)S + [H][H]; 55
silyl: O=C(C[SiH3])C(O)S; O=C(S)C(=O)C[SiH3] + [H][H]; 55
carbamoyl: NC(=O)CC(=O)C(O)S; NC(=O)CC(=O)C(=O)S + [H][H]; 56
methyl: CCC(=O)C(O)S; CCC(=O)C(=O)S + [H][H]; 55
trifluoromethoxy: O=C(COC(F)(F)F)C(O)S; O=C(S)C(=O)COC(F)(F)F + [H][H]; 60

### Proton affinity

substituent: molecule; product; proton affinity (kJ/mol)
carbamoyl: C#Cc1cc(C(N)=O)ccn1; C#Cc1cc(C(N)=O)cc[nH+]1; 921
amino: C#Cc1cc(N)ccn1; C#Cc1cc(N)cc[nH+]1; 981
ethyl: C#Cc1cc(CC)ccn1; C#Cc1cc(CC)cc[nH+]1; 951
bromo: C#Cc1cc(Br)ccn1; C#Cc1cc(Br)cc[nH+]1; 920
H: C#Cc1ccccn1; C#Cc1cccc[nH+]1; 931
methylsulfonyl: C#Cc1cc(S(C)(=O)=O)ccn1; C#Cc1cc(S(C)(=O)=O)cc[nH+]1; 900
formyl: C#Cc1cc(C=O)ccn1; C#Cc1cc(C=O)cc[nH+]1; 908
nitro: C#Cc1cc([N+](=O)[O-])ccn1; C#Cc1cc([N+](=O)[O-])cc[nH+]1; 881
fluoro: C#Cc1cc(F)ccn1; C#Cc1cc(F)cc[nH+]1; 916
hydroxy: C#Cc1cc(O)ccn1; C#Cc1cc(O)cc[nH+]1; 947
methoxycarbonyl: C#Cc1cc(C(=O)OC)ccn1; C#Cc1cc(C(=O)OC)cc[nH+]1; 925
methyl: C#Cc1cc(C)ccn1; C#Cc1cc(C)cc[nH+]1; 948